Vibrations (computed, isolated molecules, harmonic)

C[C@H](C#N)C[C@@H]1CO1, C6H9NO:

Frequencies (harmonic, cm-1): 63, 88, 133, 205, 219, 261, 330, 384, 471, 545, 593, 783, 795, 877, 916, 944, 980, 1047, 1087, 1123, 1149, 1162, 1168, 1183, 1252, 1291, 1306, 1362, 1374, 1420, 1462, 1478, 1504, 1510, 1537, 2290, 3045, 3049, 3066, 3101, 3114, 3131, 3138, 3139, 3210
Zero-point energy: 89.0 kcal/mol
Entropy at 298.15 K (vibrations below 60 cm^-1 counted as 60): 380.4 J/(mol K)
Rotational constants (GHz): 3.522, 1.275, 1.048

CC(=O)OCC(=O)O[C@H](C)Cc1ccc(Cl)cc1, C13H15ClO4:

Frequencies (harmonic, cm-1): 21, 36, 46, 52, 62, 70, 85, 111, 122, 159, 174, 217, 252, 288, 298, 313, 322, 368, 378, 400, 415, 420, 479, 500, 569, 602, 604, 643, 661, 678, 747, 756, 798, 845, 854, 862, 867, 916, 926, 965, 972, 1000, 1011, 1035, 1050, 1060, 1074, 1092, 1119, 1128, 1130, 1174, 1202, 1225, 1242, 1246, 1283, 1313, 1316, 1333, 1341, 1379, 1396, 1410, 1423, 1430, 1441, 1472, 1480, 1487, 1488, 1497, 1509, 1534, 1621, 1647, 1800, 1814, 3048, 3052, 3068, 3083, 3090, 3109, 3130, 3138, 3145, 3151, 3174, 3185, 3185, 3209, 3211
Zero-point energy: 164.4 kcal/mol
Entropy at 298.15 K (vibrations below 60 cm^-1 counted as 60): 582.7 J/(mol K)
Rotational constants (GHz): 0.539, 0.213, 0.167